Conformers (computed, isolated molecules, atoms numbered as in the SMILES, hydrogens last, from a machine-learned potential, ±0.1 kcal/mol)

C#CCS(=O)(=O)[C@H]1C[C@H]([C@@H](O)n2cnnc2C(F)(F)F)CCS1

conformer,shape,relative energy (kcal/mol)
1,C2-C3-S4-O5 165°; C3-S4-C7-C8 52°; C8-C9-C10-O11 -177°; C9-C10-O11-H32 -166°; C9-C10-N12-C13 -68°; S4 on C7 axial; C10 on C9 equatorial,0.00
2,C2-C3-S4-O5 47°; C3-S4-C7-C8 70°; C8-C9-C10-O11 -60°; C9-C10-O11-H32 31°; C9-C10-N12-C13 -107°; S4 on C7 axial; C10 on C9 equatorial,1.02
3,C2-C3-S4-O5 -67°; C3-S4-C7-C8 170°; C8-C9-C10-O11 175°; C9-C10-O11-H32 -60°; C9-C10-N12-C13 -72°; S4 on C7 axial; C10 on C9 equatorial,1.30
4,C2-C3-S4-O5 61°; C3-S4-C7-C8 99°; C8-C9-C10-O11 -180°; C9-C10-O11-H32 -165°; C9-C10-N12-C13 -70°; S4 on C7 axial; C10 on C9 equatorial,1.59
5,C2-C3-S4-O5 -68°; C3-S4-C7-C8 171°; C8-C9-C10-O11 61°; C9-C10-O11-H32 -174°; C9-C10-N12-C13 125°; S4 on C7 axial; C10 on C9 equatorial,1.69

C#CCS(=O)(=O)[C@H]1C[C@@H]([C@@H](O)n2cnnc2C(F)(F)F)CCS1

conformer,shape,relative energy (kcal/mol)
1,C2-C3-S4-O5 -176°; C3-S4-C7-C8 -74°; C8-C9-C10-O11 -176°; C9-C10-O11-H32 -171°; C9-C10-N12-C13 -58°; S4 on C7 equatorial; C10 on C9 equatorial,0.00
2,C2-C3-S4-O5 -168°; C3-S4-C7-C8 82°; C8-C9-C10-O11 -174°; C9-C10-O11-H32 -169°; C9-C10-N12-C13 -60°,1.52
3,C2-C3-S4-O5 -66°; C3-S4-C7-C8 175°; C8-C9-C10-O11 69°; C9-C10-O11-H32 -162°; C9-C10-N12-C13 -86°; S4 on C7 equatorial; C10 on C9 equatorial,1.52
4,C2-C3-S4-O5 169°; C3-S4-C7-C8 71°; C8-C9-C10-O11 -54°; C9-C10-O11-H32 -169°; C9-C10-N12-C13 -69°; S4 on C7 equatorial; C10 on C9 equatorial,2.49
5,C2-C3-S4-O5 59°; C3-S4-C7-C8 171°; C8-C9-C10-O11 -178°; C9-C10-O11-H32 53°; C9-C10-N12-C13 -52°,2.65